**Conformers of N#C[C@@H]1CC[C@@H](C(=O)[C@@H]2O[C@H]3[C@@H]2SCN[C@H]3C(N)=O)C1, computed (gas phase, atoms numbered as in the SMILES, hydrogens last, machine-learned potential, ±0.4 kJ/mol)**

conformer  shape                                                                                                              energy above the lowest (kJ/mol)
1          C5-C6-C7-O8 39°; C6-C7-C9-O10 -171°; N15-C16-C17-N18 -13°; C16-C17-N18-H34 -179°; hydrogen bond N15-H···O8 2.12 Å  0.0
2          C5-C6-C7-O8 130°; C6-C7-C9-O10 -155°; N15-C16-C17-N18 -14°; C16-C17-N18-H34 2°; hydrogen bond N15-H···O8 2.09 Å    1.1
3          C5-C6-C7-O8 42°; C6-C7-C9-O10 -180°; N15-C16-C17-N18 8°; C16-C17-N18-H34 5°                                        16.4
4          C5-C6-C7-O8 35°; C6-C7-C9-O10 -178°; N15-C16-C17-N18 7°; C16-C17-N18-H34 5°                                        16.4
5          C5-C6-C7-O8 110°; C6-C7-C9-O10 -9°; N15-C16-C17-N18 5°; C16-C17-N18-H34 -4°                                        21.7